Reaction thermochemistry, calculated (gas phase, 298.15 K, machine-learned potential, ±0.03 eV):

reaction	type	ΔH (eV)	ΔG (eV)
OC(O)COC(F)(F)F ⇌ O=C(O)COC(F)(F)F + hydrogen, [H][H]	loss of hydrogen from the alcohol	0.256	-0.125
OC(O)COC(F)(F)F + methane, C ⇌ CC(O)O + COC(F)(F)F	exchange of groups with methane	0.120	0.015
OC(O)COC(F)(F)F + chlorine, ClCl ⇌ OC(O)C(Cl)OC(F)(F)F + hydrogen chloride, Cl	chlorination of a saturated carbon	-1.202	-1.170
OC(O)COC(F)(F)F ⇌ OC=COC(F)(F)F + water, O	loss of water	0.668	0.176